## Computed geometry (gas phase, Å, at the energy minimum)

26
C10H13NO2
O -0.94 -0.98 -1.52
H -1.35 2.05 1.04
H 0.50 0.85 -2.63
H 1.01 -0.16 0.99
H -0.94 4.40 0.37
H -0.07 -1.65 2.69
H 0.84 3.26 -3.14
H 2.28 -2.08 1.98
O -1.66 -0.28 0.56
H 1.43 -0.72 -0.63
C 0.68 -0.79 0.16
N -0.03 3.95 -1.41
C 1.52 -2.75 1.62
C -0.62 -0.21 -0.38
H -0.53 -3.35 2.23
H -1.79 -0.66 -1.85
H -1.62 -1.17 0.94
C -0.45 1.25 -0.74
H 0.18 -2.90 -0.13
C 0.18 1.61 -1.94
C 0.36 2.96 -2.22
H 1.83 -3.78 1.51
C 0.54 -2.21 0.63
C 0.10 -2.50 2.05
C -0.62 3.59 -0.27
C -0.85 2.27 0.11

Structure: OC(O)(CC1CC1)c1ccncc1

24
C7H11F3O3
C 1.36 -1.51 0.40
O -1.48 0.65 -1.11
F -2.73 2.24 -2.03
H -0.76 -1.10 0.57
H -0.59 1.34 1.19
H 2.28 -0.92 0.35
C 0.18 -0.64 0.88
C 1.27 -2.28 1.74
C 0.52 -1.06 2.32
H 1.13 1.28 0.79
F -1.42 1.11 -3.30
H 0.61 -3.14 1.65
H 2.20 -2.59 2.22
H -0.80 2.98 -0.61
O 0.78 0.59 -1.69
H 1.25 -2.07 -0.53
F -3.14 0.16 -2.40
H 0.69 0.97 -2.57
O -0.13 2.54 -1.14
H 1.22 -0.36 2.77
C 0.16 0.84 0.57
C -0.14 1.18 -0.87
H -0.30 -1.24 3.01
C -2.16 1.04 -2.19

Structure: OC(O)(CC1CCC1)OC(F)(F)F

23
C7H13ClO2
C 0.36 -2.75 0.74
Cl 1.20 3.60 -0.70
H -0.34 -3.48 0.34
C 0.78 -1.73 -0.34
H -1.33 -1.84 1.94
H 1.15 -3.28 1.28
O -1.35 1.29 0.72
C -0.08 1.22 -1.26
C -0.38 -1.61 1.48
C -0.39 -0.84 0.14
H -0.25 3.01 -2.44
O 0.92 0.93 0.95
H 0.28 -1.12 2.20
H -0.89 0.78 -1.85
H 0.86 0.87 -1.68
H -1.08 3.09 -0.87
H -1.30 -1.06 -0.42
H 1.73 -1.27 -0.09
H 1.15 1.86 0.84
H 0.79 -2.05 -1.38
C -0.21 0.67 0.16
C -0.21 2.72 -1.39
H -1.43 0.97 1.62

Structure: OC(O)(CCCl)C1CCC1

16
C4H7F3O2
C 0.22 -0.48 -0.21
F 2.47 0.17 -0.58
H -0.36 1.50 -0.79
F -2.44 0.53 0.53
H 0.72 -2.04 0.79
H 1.25 -0.20 -2.12
H 0.74 1.43 0.59
C 1.45 -0.55 -1.11
H -1.49 2.11 1.34
O 0.47 -1.14 1.00
C -1.28 1.07 1.10
F 1.87 -1.84 -1.18
H -1.08 0.51 2.01
H -1.62 -0.91 -0.56
C -0.13 0.96 0.13
O -0.77 -1.12 -0.96

Structure: OC(O)(CCF)C(F)F

17
C4H6F4O3
O 0.90 -0.14 -0.64
C -0.68 1.88 0.51
O -1.12 -1.10 0.03
C -0.11 0.72 1.30
H 0.86 1.01 1.68
C 0.06 -0.55 0.48
F -0.08 -0.78 -2.53
H -0.04 2.14 -0.33
C 0.97 -0.93 -1.72
H -0.76 0.48 2.14
H 0.61 -2.33 0.84
H -0.83 2.75 1.15
H -1.68 -0.40 -0.30
F 2.05 -0.59 -2.41
F 1.06 -2.23 -1.42
O 0.71 -1.47 1.26
F -1.92 1.53 -0.02

Structure: OC(O)(CCF)OC(F)(F)F

23
C9H11FO2
F -2.24 -1.06 -2.85
C 0.47 -0.14 0.47
C -2.43 0.10 -2.08
H 3.45 1.20 2.54
H -2.71 0.89 -2.77
H -0.34 0.60 -2.05
O -0.32 -1.82 -0.98
C 0.25 0.77 1.51
O -1.84 -0.86 0.48
C -1.15 0.44 -1.35
H 1.93 -1.27 -0.61
C 1.32 1.25 2.25
H 1.15 1.95 3.05
H -1.32 1.37 -0.81
C 2.83 -0.08 0.93
H -0.97 -2.00 -1.67
H -1.59 -1.55 1.10
H -0.75 1.08 1.74
H -3.24 -0.11 -1.39
H 3.84 -0.41 0.71
C 2.62 0.83 1.96
C -0.72 -0.63 -0.34
C 1.76 -0.56 0.18

Structure: OC(O)(CCF)c1ccccc1